## Calculated enthalpies of isomers of C4H7BO4 (isolated molecules, 298.15 K, machine-learned potential, ±0.008 eV)

isomer             ΔH relative to the lowest isomer listed (eV)
O=C(O)C/C=C\B(O)O  0.000
O=C(O)C/C=C/B(O)O  0.098